# Isomers (calculated, isolated molecules, 298.15 K)

## C18H21N3O2S (±0.015 eV)

isomer: relative enthalpy (eV)
COC(=O)N(C[C@@H]1CC[C@@H]1C)c1cccc(Sc2cnccn2)c1: 0.094
COC(=O)N(C[C@@H]1CC[C@H]1C)c1cccc(Sc2cnccn2)c1: 0.000

## C5H8BrNO4 (±0.02 eV)

CC(=O)O[C@@H](N)C(=O)OCBr: 0.498
COC(=O)[C@@H](N)C(=O)OCBr: 0.782
CC(=O)OCOC(=O)NCBr: 0.000
CC(=O)NCOC(=O)OCBr: 0.260
CC(=O)OCOC(=O)[C@@H](N)Br: 0.314

## C14H24N2O2 (±0.012 eV)

O=C(OC1CCCCC1)[C@@]12CCCN[C@@H]1CCN2: 0.034
O=C(OC1CCCCC1)[C@@]12CCCN[C@H]1CCN2: 0.000

## C3H4N4O2 (±0.018 eV)

Cc1[nH]nnc1[N+](=O)[O-]: 4.821
N#CNC(=O)NC(N)=O: 0.000
Nc1nc([N+](=O)[O-])c[nH]1: 3.668
ONc1nncnc1O: 3.494
Nc1nncn1C(=O)O: 0.831
COC(=O)c1nn[nH]n1: 2.428

## C10H15ClF2O (±0.01 eV)

C=C[C@@](C)(Cl)[C@@H]1COC[C@@H](C(F)F)C1: 0.002
C=C[C@@](C)(Cl)[C@H]1COC[C@@H](C(F)F)C1: 0.023
C=C[C@@](C)(Cl)[C@@H]1COC[C@H](C(F)F)C1: 0.000
C=C[C@@](C)(Cl)[C@H]1COC[C@H](C(F)F)C1: 0.007

## C8H11NO (±0.009 eV)

C#C[C@@H](C=C)N/C=C\OC: 0.000
C#C[C@@H](C=C)N/C=C/OC: 0.074